Computed bond lengths and angles (isolated molecules, atoms numbered as in the SMILES, hydrogens last)

**COC(=O)CSC(=O)CCCO**

bond: length (Å)
C1-O2: 1.433
O2-C3: 1.340
C3=O4: 1.201
C3-C5: 1.515
C5-S6: 1.788
S6-C7: 1.783
C7=O8: 1.207
C7-C9: 1.503
C9-C10: 1.535
C10-C11: 1.513
C11-O12: 1.424

angle: value (degrees)
C1-O2-C3: 114.4
O2-C3-O4: 124.1
O2-C3-C5: 109.3
O4-C3-C5: 126.6
C3-C5-S6: 113.0
C5-S6-C7: 97.3
S6-C7-O8: 121.9
S6-C7-C9: 113.3
O8-C7-C9: 124.7
C7-C9-C10: 109.9
C9-C10-C11: 112.8
C10-C11-O12: 107.6

**C#CCc1ccnc(B(O)O)n1**

bond: length (Å)
C1#C2: 1.205
C2-C3: 1.459
C3-C4: 1.509
C4:C5: 1.388
C5:C6: 1.387
C6:N7: 1.332
N7:C8: 1.343
C8-B9: 1.588
B9-O10: 1.351
B9-O11: 1.350
C8:N12: 1.340
N12:C4: 1.337

angle: value (degrees)
C1-C2-C3: 179.5
C2-C3-C4: 114.7
C3-C4-C5: 123.6
C3-C4-N12: 115.2
C5-C4-N12: 121.2
C4-C5-C6: 117.1
C5-C6-N7: 122.5
C6-N7-C8: 116.4
N7-C8-B9: 117.3
N7-C8-N12: 125.3
B9-C8-N12: 117.4
C8-B9-O10: 119.9
C8-B9-O11: 119.7
O10-B9-O11: 120.4

**O=C(Nc1ccc2ccccc2c1)[C@H]1CCCCO[C@H]2CCO[C@H]21**

bond: length (Å)
O1=C2: 1.217
C2-N3: 1.364
N3-C4: 1.399
C4:C5: 1.421
C5:C6: 1.366
C6:C7: 1.417
C7:C8: 1.415
C8:C9: 1.372
C9:C10: 1.412
C10:C11: 1.372
C11:C12: 1.418
C12:C13: 1.417
C2-C14: 1.534
C14-C15: 1.531
C15-C16: 1.531
C16-C17: 1.532
C17-C18: 1.518
C18-O19: 1.422
O19-C20: 1.408
C20-C21: 1.532
C21-C22: 1.516
C22-O23: 1.425
O23-C24: 1.435
C13:C4: 1.376
C24-C14: 1.525
C12:C7: 1.418
C24-C20: 1.557

angle: value (degrees)
O1-C2-N3: 124.1
O1-C2-C14: 122.5
N3-C2-C14: 113.2
C2-N3-C4: 128.1
N3-C4-C5: 115.7
N3-C4-C13: 124.6
C5-C4-C13: 119.8
C4-C5-C6: 120.9
C5-C6-C7: 120.7
C6-C7-C8: 122.2
C6-C7-C12: 118.3
C8-C7-C12: 119.5
C7-C8-C9: 120.6
C8-C9-C10: 120.0

**O=C(Nc1ccc2ccccc2c1)[C@H]1CCCCO[C@@H]2CCO[C@H]21**

bond: length (Å)
O1=C2: 1.219
C2-N3: 1.362
N3-C4: 1.402
C4:C5: 1.421
C5:C6: 1.366
C6:C7: 1.417
C7:C8: 1.415
C8:C9: 1.372
C9:C10: 1.412
C10:C11: 1.372
C11:C12: 1.417
C12:C13: 1.418
C2-C14: 1.536
C14-C15: 1.535
C15-C16: 1.538
C16-C17: 1.538
C17-C18: 1.521
C18-O19: 1.420
O19-C20: 1.417
C20-C21: 1.527
C21-C22: 1.519
C22-O23: 1.428
O23-C24: 1.434
C13:C4: 1.375
C24-C14: 1.525
C12:C7: 1.417
C24-C20: 1.547

angle: value (degrees)
O1-C2-N3: 124.0
O1-C2-C14: 121.6
N3-C2-C14: 114.3
C2-N3-C4: 128.3
N3-C4-C5: 115.6
N3-C4-C13: 124.6
C5-C4-C13: 119.9
C4-C5-C6: 120.8
C5-C6-C7: 120.7
C6-C7-C8: 122.2
C6-C7-C12: 118.4
C8-C7-C12: 119.5
C7-C8-C9: 120.6
C8-C9-C10: 120.1

**CC(C)(C)/C=C/[C@H]1C[C@H]1CC(=O)O**

bond: length (Å)
C1-C2: 1.531
C2-C3: 1.524
C2-C4: 1.532
C2-C5: 1.507
C5=C6: 1.334
C6-C7: 1.482
C7-C8: 1.502
C8-C9: 1.504
C9-C10: 1.500
C10-C11: 1.505
C11=O12: 1.203
C11-O13: 1.352
C9-C7: 1.512

angle: value (degrees)
C1-C2-C3: 109.4
C1-C2-C4: 108.9
C1-C2-C5: 108.4
C3-C2-C4: 109.3
C3-C2-C5: 112.6
C4-C2-C5: 108.2
C2-C5-C6: 126.9
C5-C6-C7: 125.5
C6-C7-C8: 122.9
C6-C7-C9: 120.2
C8-C7-C9: 59.9
C7-C8-C9: 60.4
C8-C9-C10: 118.9
C8-C9-C7: 59.7